Electron affinities of radicals, computed (gas phase, 298.15 K, from a machine-learned potential, ±0.5 kcal/mol)

radical,anion,electron affinity (kcal/mol)
N#C[CH]CC(O)=Cc1cccs1,N#C[CH-]CC(O)=Cc1cccs1,39.5
N#CCCC([O])=Cc1cccs1,N#CCCC([O-])=Cc1cccs1,55.3